**Reaction enthalpies from bond strengths (computed, gas phase, 298.15 K, bond dissociation enthalpies in kJ/mol, ±2 kJ/mol)**

Fc1ccc(S)cn1 + hydrogen sulfide, S -> Sc1ccc(S)nc1 + hydrogen fluoride, F; broken C-F in Fc1ccc(S)cn1 528.0, S-H in hydrogen sulfide, S 380.5; formed C-S in Sc1ccc(S)nc1 356.9, F-H in hydrogen fluoride, F 570.3; ΔH 908.5 - 927.2 = -18.7 kJ/mol

N#Cc1ccc(S)nc1 + chlorine, ClCl -> hydrogen chloride, Cl + N#Cc1cnc(S)cc1Cl; broken H-C in N#Cc1ccc(S)nc1 477.6, Cl-Cl in chlorine, ClCl 242.0; formed H-Cl in hydrogen chloride, Cl 431.1, C-Cl in N#Cc1cnc(S)cc1Cl 402.2; ΔH 719.6 - 833.3 = -113.7 kJ/mol

NCc1ccc(F)nc1 + hydrogen chloride, Cl -> NC(Cl)c1ccc(F)nc1 + hydrogen, [H][H]; broken C-H in NCc1ccc(F)nc1 340.5, Cl-H in hydrogen chloride, Cl 431.1; formed C-Cl in NC(Cl)c1ccc(F)nc1 291.0, H-H in hydrogen, [H][H] 435.4; ΔH 771.6 - 726.4 = 45.2 kJ/mol

NCc1ccc(N)nc1 + chlorine, ClCl -> NCc1ccc(N)nc1Cl + hydrogen chloride, Cl; broken C-H in NCc1ccc(N)nc1 449.1, Cl-Cl in chlorine, ClCl 242.0; formed C-Cl in NCc1ccc(N)nc1Cl 392.5, H-Cl in hydrogen chloride, Cl 431.1; ΔH 691.1 - 823.6 = -132.5 kJ/mol

NCc1ccc(O)nc1 + hydrogen peroxide, OO -> hydroxylamine, NO + OCc1ccc(O)nc1; broken N-C in NCc1ccc(O)nc1 306.0, O-O in hydrogen peroxide, OO 209.5; formed N-O in hydroxylamine, NO 265.9, C-O in OCc1ccc(O)nc1 342.0; ΔH 515.5 - 607.9 = -92.4 kJ/mol